Bond strengths of C=CCC=CCN=[N+]=[N-], calculated (isolated molecules, 298.15 K, from a machine-learned potential, ±2 kJ/mol)

bond,radicals formed,bond dissociation enthalpy (kJ/mol)
C-C,[CH]=C + [CH2]C=CCN=[N+]=[N-],361.3
C-C,[CH2]C=C + [CH]=CCN=[N+]=[N-],365.0
C-C,[CH]=CCC=C + [CH2]N=[N+]=[N-],390.8
C-N,[CH2]C=CCC=C + [N]=[N+]=[N-],243.1
C-H,[CH]=CCC=CCN=[N+]=[N-] + [H],466.8
C-H,C=[C]CC=CCN=[N+]=[N-] + [H],451.8
C-H,C=C[CH]C=CCN=[N+]=[N-] + [H],322.4
C-H,C=CC[C]=CCN=[N+]=[N-] + [H],455.3
C-H,C=CCC=[C]CN=[N+]=[N-] + [H],461.6
C-H,C=CCC=C[CH]N=[N+]=[N-] + [H],337.4